Conformers (calculated, gas phase, atoms numbered as in the SMILES, hydrogens last, ±0.1 kcal/mol)

COc1cccc(C#C[C@@H]2CCCCC[C@@H]3CCCCCC[C@H]32)c1:

{"conformer": "1", "shape": "C1-O2-C3-C4 -179°", "relative_energy_kcal_per_mol": 0.00}
{"conformer": "2", "shape": "C1-O2-C3-C4 -180°", "relative_energy_kcal_per_mol": 0.00}
{"conformer": "3", "shape": "C1-O2-C3-C4 0°", "relative_energy_kcal_per_mol": 0.20}
{"conformer": "4", "shape": "C1-O2-C3-C4 179°", "relative_energy_kcal_per_mol": 1.48}
{"conformer": "5", "shape": "C1-O2-C3-C4 -1°", "relative_energy_kcal_per_mol": 1.87}

CSc1cccc(/C=C/N(C)C)c1:

{"conformer": "1", "shape": "C1-S2-C3-C4 58°; C6-C7-C8-C9 160°; C8-C9-N10-C11 7°", "relative_energy_kcal_per_mol": 0.00}
{"conformer": "2", "shape": "C1-S2-C3-C4 124°; C6-C7-C8-C9 157°; C8-C9-N10-C11 7°", "relative_energy_kcal_per_mol": 0.17}
{"conformer": "3", "shape": "C1-S2-C3-C4 61°; C6-C7-C8-C9 22°; C8-C9-N10-C11 -147°", "relative_energy_kcal_per_mol": 0.19}
{"conformer": "4", "shape": "C1-S2-C3-C4 -126°; C6-C7-C8-C9 -24°; C8-C9-N10-C11 6°", "relative_energy_kcal_per_mol": 0.22}
{"conformer": "5", "shape": "C1-S2-C3-C4 120°; C6-C7-C8-C9 -26°; C8-C9-N10-C11 6°", "relative_energy_kcal_per_mol": 0.28}

CSc1cccc(/C=C\N(C)C)c1:

{"conformer": "1", "shape": "C1-S2-C3-C4 179°; C6-C7-C8-C9 -160°; C8-C9-N10-C11 58°", "relative_energy_kcal_per_mol": 0.00}
{"conformer": "2", "shape": "C1-S2-C3-C4 178°; C6-C7-C8-C9 -25°; C8-C9-N10-C11 174°", "relative_energy_kcal_per_mol": 0.62}
{"conformer": "3", "shape": "C1-S2-C3-C4 -56°; C6-C7-C8-C9 24°; C8-C9-N10-C11 56°", "relative_energy_kcal_per_mol": 1.58}